# Vibrations of C#C[C@H]1CC[C@@H](S)CC1, C8H12S (computed, isolated molecules, harmonic)

Vibrational wavenumbers, cm⁻¹: 70, 139, 176, 195, 249, 273, 312, 328, 418, 429, 442, 556, 642, 646, 654, 726, 799, 811, 870, 913, 914, 954, 960, 1030, 1053, 1090, 1105, 1135, 1170, 1206, 1238, 1286, 1306, 1320, 1329, 1353, 1368, 1379, 1387, 1399, 1482, 1488, 1494, 1502, 2167, 2693, 3022, 3029, 3031, 3036, 3041, 3053, 3091, 3093, 3096, 3100, 3464
Zero-point energy: 469.6 kJ/mol
Entropy at 298.15 K (vibrations below 60 cm^-1 counted as 60): 393.8 J/(mol K)
Rotational constants (GHz): 2.407, 0.836, 0.825